Enthalpies of isomers (computed, gas phase, 298.15 K)

C7H11ClO (±0.19 kcal/mol):

isomer: relative enthalpy (kcal/mol)
C=C(C)C/C(O)=C/CCl: 0.0
C=C(C)C/C(O)=C\CCl: 1.3

C12H20FN5O2S2 (±0.3 kcal/mol):

CN(C)[C@]1(NS(=O)(=O)[C@@H]2CCN[C@@H](F)C2)CSc2nc[nH]c21: 5.0
CN(C)[C@]1(NS(=O)(=O)[C@H]2CCN[C@H](F)C2)CSc2nc[nH]c21: 0.0
CN(C)[C@]1(NS(=O)(=O)[C@H]2CCN[C@@H](F)C2)CSc2nc[nH]c21: 5.8
CN(C)[C@]1(NS(=O)(=O)[C@@H]2CCN[C@H](F)C2)CSc2nc[nH]c21: 5.2

C7H12O2 (±0.19 kcal/mol):

CO/C=C(/OC)C1CC1: 0.0
CO/C=C(\OC)C1CC1: 0.0

C12H12O4 (±0.3 kcal/mol):

O=C(/C=C/Oc1ccccc1)OC[C@H]1CO1: 0.0
O=C(/C=C\Oc1ccccc1)OC[C@H]1CO1: 3.2

C8H9F3O2 (±0.6 kcal/mol):

CC(=O)O/C=C(\C1CC1)C(F)(F)F: 36.2
OC[C@H](CC(F)(F)F)c1ccco1: 24.6
CC(=O)[C@H]1CC[C@@H](C(F)(F)F)C1=O: 7.5
O=C(O)[C@H]1C=CCC[C@@H]1C(F)(F)F: 0.2
CC(=O)O[C@H]1CCC=C1C(F)(F)F: 10.9
O=C(O)[C@H]1CCC=C[C@@H]1C(F)(F)F: 0.0
COC(=O)/C(=C\C(F)(F)F)C1CC1: 41.6
CC(=O)CCC(=O)/C=C/C(F)(F)F: 22.6

C7H15NO2Si (±0.2 kcal/mol):

CC(=O)O[C@H]1C[N@@]1[Si](C)(C)C: 0.0
CC(=O)O[C@H]1C[N@]1[Si](C)(C)C: 0.0

C10H11N (±0.2 kcal/mol):

C=C/C=N\Cc1ccccc1: 3.6
C=C/C=N/Cc1ccccc1: 0.0

C10H16F3N (±0.2 kcal/mol):

N[C@H]1C[C@H](C(F)(F)F)C[C@@H]2CCC[C@@H]21: 0.0
N[C@H]1C[C@H](C(F)(F)F)C[C@H]2CCC[C@@H]21: 1.6
N[C@H]1C[C@H](C(F)(F)F)C[C@H]2CCC[C@H]21: 2.0
N[C@H]1C[C@@H](C(F)(F)F)C[C@H]2CCC[C@H]21: 0.5